Reaction enthalpies from bond strengths, calculated (gas phase, 298.15 K, bond dissociation enthalpies in kJ/mol, machine-learned potential, ±2 kJ/mol)

CSCC(=O)N(C)C + hydrogen peroxide (OO) → CN(C)C(=O)O + CSCO; broken C-C in CSCC(=O)N(C)C 324.4, O-O in hydrogen peroxide (OO) 209.5; formed C-O in CN(C)C(=O)O 449.8, C-O in CSCO 368.4; ΔH 533.9 - 818.2 = -284.3 kJ/mol